**Dissociation curves, computed (isolated molecules, molecules kept rigid in the shapes that they have in contact, zero with the same shapes far apart, ±0.1 kcal/mol)**

ClCCCCCl and trimethylamine, CN(C)C, Cl···C

distance (Å)	interaction energy (kcal/mol)
3.47	-3.0
3.67	-4.6
3.87	-5.0
4.07	-4.7
4.27	-4.2
4.57	-3.4
4.87	-2.6
5.37	-1.6
5.87	-1.0
6.87	-0.4
7.87	-0.2
9.87	-0.1

trimethylamine, CN(C)C and uracil, O=c1cc[nH]c(=O)[nH]1, N···H

distance (Å)	interaction energy (kcal/mol)
1.42	-5.3
1.62	-12.0
1.82	-13.5
2.02	-12.7
2.22	-11.0
2.52	-8.4
2.82	-6.1
3.32	-3.6
3.82	-2.2
4.82	-0.9
5.82	-0.4
7.82	-0.2

Sc1ccon1 and furan, c1ccoc1, S···O

distance (Å)	interaction energy (kcal/mol)
3.14	-1.7
3.34	-4.0
3.54	-4.5
3.74	-4.2
3.94	-3.6
4.24	-2.7
4.54	-2.0
5.04	-1.1
5.54	-0.7
6.54	-0.2
7.54	-0.1
9.54	0.0

OC[P@@H]CCl and methylamine, CN, H···N

distance (Å)	interaction energy (kcal/mol)
1.48	-3.7
1.68	-8.8
1.88	-9.9
2.08	-9.3
2.28	-8.1
2.58	-6.2
2.88	-4.6
3.38	-2.9
3.88	-1.8
4.88	-0.8
5.88	-0.4
7.88	-0.2